**Conformers, calculated (gas phase, atoms numbered as in the SMILES, hydrogens last, from a machine-learned potential, ±0.4 kJ/mol)**

O=C(O)[C@H]1C[C@@H](CO)OC1=O

conformer,shape,ΔE (kJ/mol)
1,O1-C2-O3-H12 -171°; O1-C2-C4-C5 30°; C5-C6-C7-O8 55°; C6-C7-O8-H19 69°; hydrogen bond O3-H···O11 1.83 Å,0.0
2,O1-C2-O3-H12 -170°; O1-C2-C4-C5 28°; C5-C6-C7-O8 -179°; C6-C7-O8-H19 -63°; hydrogen bond O3-H···O11 1.84 Å,0.7
3,O1-C2-O3-H12 -4°; O1-C2-C4-C5 -14°; C5-C6-C7-O8 59°; C6-C7-O8-H19 -68°; hydrogen bond O8-H···O1 1.97 Å,5.3
4,O1-C2-O3-H12 -171°; O1-C2-C4-C5 28°; C5-C6-C7-O8 -64°; C6-C7-O8-H19 -178°; hydrogen bond O3-H···O11 1.83 Å,6.8
5,O1-C2-O3-H12 -170°; O1-C2-C4-C5 28°; C5-C6-C7-O8 -171°; C6-C7-O8-H19 -169°; hydrogen bond O3-H···O11 1.83 Å,8.1

C=C[C@H](CCO)O/C=C/c1ccncc1

conformer,shape,ΔE (kJ/mol)
1,C1-C2-C3-C4 -106°; C2-C3-C4-C5 176°; C3-C4-C5-O6 -63°; C4-C5-O6-H24 175°; C2-C3-O7-C8 -76°,0.0
2,C1-C2-C3-C4 115°; C2-C3-C4-C5 174°; C3-C4-C5-O6 -62°; C4-C5-O6-H24 176°; C2-C3-O7-C8 -82°,0.2
3,C1-C2-C3-C4 -117°; C2-C3-C4-C5 -179°; C3-C4-C5-O6 77°; C4-C5-O6-H24 -50°; C2-C3-O7-C8 -67°,0.5
4,C1-C2-C3-C4 -117°; C2-C3-C4-C5 -64°; C3-C4-C5-O6 -74°; C4-C5-O6-H24 48°; C2-C3-O7-C8 -67°,4.2
5,C1-C2-C3-C4 124°; C2-C3-C4-C5 79°; C3-C4-C5-O6 64°; C4-C5-O6-H24 180°; C2-C3-O7-C8 -159°,4.8